**Enthalpies of isomers (calculated, isolated molecules, 298.15 K)**

**C7H12BrNS (±0.5 kcal/mol)**

isomer: enthalpy above the lowest of these (kcal/mol)
- C[C@@H]1S[C@@H]2N[C@@H]2CC[C@H]1Br: 22.5
- C=C[C@@H](Br)S/C=C/N(C)C: 38.8
- Br[C@@]12CCN[C@H]1CCCS2: 0.0

**C11H10N2O (±0.6 kcal/mol)**

- Oc1nccc(Cc2ccccc2)n1: 0.0
- OCc1nccc(-c2ccccc2)n1: 8.8

**C8H15O4P (±0.2 kcal/mol)**

- COP(=O)(OC)O/C=C\CC1CC1: 0.0
- COP(=O)(OC)O/C=C/CC1CC1: 0.4

**C13H18N2O4 (±0.3 kcal/mol)**

- CC(=O)n1c(C=O)ccc1[C@@H](CCO)CC/C=N/O: 0.0
- CC(=O)n1c(C=O)ccc1[C@@H](CCO)CC/C=N\O: 0.9